**Conformers of FC(F)(F)c1cncc(Cc2ccccc2)c1 (calculated, gas phase, atoms numbered as in the SMILES, hydrogens last, machine-learned potential, ±0.1 kcal/mol)**

conformer: shape, relative energy (kcal/mol)
1: F1-C2-C5-C6 -96°; C8-C9-C10-C11 -124°; C9-C10-C11-C12 -117°, 0.00
2: F1-C2-C5-C6 -159°; C8-C9-C10-C11 -118°; C9-C10-C11-C12 -111°, 0.04
3: F1-C2-C5-C6 -142°; C8-C9-C10-C11 60°; C9-C10-C11-C12 -113°, 0.37
4: F1-C2-C5-C6 -88°; C8-C9-C10-C11 48°; C9-C10-C11-C12 -117°, 0.43
5: F1-C2-C5-C6 33°; C8-C9-C10-C11 -71°; C9-C10-C11-C12 -71°, 0.46